**Computed isomers of C4H9NOS (gas phase, 298.15 K, from a machine-learned potential, ±0.3 kcal/mol)**

isomer,relative enthalpy (kcal/mol)
CC(=O)C[C@H](N)S,0.0
CSC[C@H](N)C=O,11.6
NC/C=C/[C@H](O)S,20.4
C/C(N)=C/[S@](C)=O,21.4
CS/C=C/OCN,25.0
CC(=O)[C@H](N)CS,1.6
N[C@H](S)C[C@H]1CO1,30.4
C/C(=C/N)[S@](C)=O,24.9
NCC/C(O)=C/S,10.7
CS/C=C/[C@H](N)O,17.0
C=C[C@](N)(O)CS,11.1
C[S@](=O)C/C=C\N,24.9